# Conformers, calculated (gas phase, atoms numbered as in the SMILES, hydrogens last, ±0.004 eV)

## C[Si](C)(C)[C@](O)(C#N)Cc1ccncc1

conformer: shape, relative energy (eV)
- 1: C1-Si2-C5-O6 179°; Si2-C5-O6-H25 -180°; Si2-C5-C9-C10 -175°; C5-C9-C10-C11 -87°, 0.000
- 2: C1-Si2-C5-O6 50°; Si2-C5-O6-H25 -174°; Si2-C5-C9-C10 57°; C5-C9-C10-C11 69°, 0.077
- 3: C1-Si2-C5-O6 -52°; Si2-C5-O6-H25 -162°; Si2-C5-C9-C10 -53°; C5-C9-C10-C11 -66°, 0.092

## C[Si](C)(C)C[C@](O)(C#N)C(F)F

- 1: C1-Si2-C5-C6 -50°; Si2-C5-C6-O7 63°; C5-C6-O7-H24 178°; C5-C6-C10-F11 66°, 0.000
- 2: C1-Si2-C5-C6 83°; Si2-C5-C6-O7 -177°; C5-C6-O7-H24 -179°; C5-C6-C10-F11 71°, 0.031
- 3: C1-Si2-C5-C6 -80°; Si2-C5-C6-O7 -63°; C5-C6-O7-H24 -175°; C5-C6-C10-F11 60°, 0.055
- 4: C1-Si2-C5-C6 81°; Si2-C5-C6-O7 -175°; C5-C6-O7-H24 -43°; C5-C6-C10-F11 -47°, 0.072
- 5: C1-Si2-C5-C6 72°; Si2-C5-C6-O7 64°; C5-C6-O7-H24 -171°; C5-C6-C10-F11 -56°, 0.090

## C[Si](C)(C)C[C@](O)(C#N)CF

- 1: C1-Si2-C5-C6 -53°; Si2-C5-C6-O7 60°; C5-C6-O7-H23 170°; C5-C6-C10-F11 -173°, 0.000
- 2: C1-Si2-C5-C6 -165°; Si2-C5-C6-O7 -174°; C5-C6-O7-H23 174°; C5-C6-C10-F11 -171°, 0.028
- 3: C1-Si2-C5-C6 165°; Si2-C5-C6-O7 44°; C5-C6-O7-H23 70°; C5-C6-C10-F11 -65°, 0.045
- 4: C1-Si2-C5-C6 161°; Si2-C5-C6-O7 -64°; C5-C6-O7-H23 178°; C5-C6-C10-F11 -178°, 0.063
- 5: C1-Si2-C5-C6 74°; Si2-C5-C6-O7 -173°; C5-C6-O7-H23 -43°; C5-C6-C10-F11 -50°, 0.089

## C[Si](C)(C)C[C@](O)(C#N)[Si](C)(C)C

- 1: C1-Si2-C5-C6 -154°; Si2-C5-C6-O7 71°; C5-C6-O7-H25 -59°; C5-C6-Si10-C11 61°, 0.000
- 2: C1-Si2-C5-C6 -80°; Si2-C5-C6-O7 46°; C5-C6-O7-H25 180°; C5-C6-Si10-C11 -56°, 0.015
- 3: C1-Si2-C5-C6 159°; Si2-C5-C6-O7 49°; C5-C6-O7-H25 -69°; C5-C6-Si10-C11 -62°, 0.044
- 4: C1-Si2-C5-C6 -156°; Si2-C5-C6-O7 176°; C5-C6-O7-H25 -176°; C5-C6-Si10-C11 -162°, 0.100
- 5: C1-Si2-C5-C6 159°; Si2-C5-C6-O7 -56°; C5-C6-O7-H25 -62°; C5-C6-Si10-C11 42°, 0.134